# Bonds broken and formed, calculated (isolated molecules, 298.15 K, bond dissociation enthalpies in kJ/mol, from a machine-learned potential, ±2 kJ/mol)

COc1ccc(C2CCO2)cc1 + hydrogen peroxide, OO → OC1CCO1 + COc1ccc(O)cc1; broken C-C in COc1ccc(C2CCO2)cc1 426, O-O in hydrogen peroxide, OO 210; formed C-O in OC1CCO1 420, C-O in COc1ccc(O)cc1 463; ΔH 636 - 883 = -247 kJ/mol

CP(C)C1CCO1 + hydrogen bromide, Br → BrC1CCO1 + CPC; broken C-P in CP(C)C1CCO1 291, Br-H in hydrogen bromide, Br 365; formed C-Br in BrC1CCO1 292, P-H in CPC 335; ΔH 656 - 627 = 29 kJ/mol